Computed reaction thermochemistry (isolated molecules, 298.15 K, ±3 kJ/mol)

reaction	type	reaction enthalpy (kJ/mol)	ΔG (kJ/mol)
COCc1ccc(CF)s1 + ClCl (chlorine) → COCc1cc(Cl)c(CF)s1 + Cl (hydrogen chloride)	chlorination of the aromatic ring	-114	-111
COCc1ccc(Cl)s1 + C (methane) → COC (dimethyl ether) + Cc1ccc(Cl)s1	exchange of groups with methane	19	11
COCc1ccc(OC(C)=O)s1 + ClCl (chlorine) → COCc1cc(Cl)c(OC(C)=O)s1 + Cl (hydrogen chloride)	chlorination of the aromatic ring	-116	-114
COc1ccc(-c2ccc(C(F)(F)F)s2)cc1 + ClCl (chlorine) → COc1ccc(-c2sc(C(F)(F)F)cc2Cl)cc1 + Cl (hydrogen chloride)	chlorination of the aromatic ring	-111	-108
COc1ccc(-c2ccc(CC(C)=O)s2)cc1 + C (methane) → CC(C)=O (acetone) + COc1ccc(-c2ccc(C)s2)cc1	exchange of groups with methane	8	-4
COc1ccc(-c2cccs2)s1 + O[N+](=O)[O-] (nitric acid) → COc1sc(-c2cccs2)cc1[N+](=O)[O-] + O (water)	nitration of the aromatic ring with nitric acid	-110	-104
COc1ccc(C2CC2)s1 + [H][H] (hydrogen) → CCCc1ccc(OC)s1	opening of the three-membered ring with hydrogen	-152	-119
COc1ccc(CN)s1 + O[N+](=O)[O-] (nitric acid) → COc1cc([N+](=O)[O-])c(CN)s1 + O (water)	nitration of the aromatic ring with nitric acid	-129	-120
COc1ccc(NC(C)=O)s1 + O[N+](=O)[O-] (nitric acid) → COc1sc(NC(C)=O)cc1[N+](=O)[O-] + O (water)	nitration of the aromatic ring with nitric acid	-115	-110
COc1ccc(OC(C)=O)s1 + ClCl (chlorine) → COc1sc(OC(C)=O)cc1Cl + Cl (hydrogen chloride)	chlorination of the aromatic ring	-108	-108
COc1cccs1 (2-methoxythiophene) + ClCl (chlorine) → COc1sccc1Cl + Cl (hydrogen chloride)	chlorination of the aromatic ring	-108	-108
CP(C)c1ccc(CC(=O)O)s1 + CN (methylamine) → CNC(=O)Cc1ccc(P(C)C)s1 + O (water)	condensation of the acid with methylamine	-37	-33